# Calculated vibrations (gas phase, harmonic)

## C#C[C@H](C)CC(F)(F)F, C6H7F3

Vibrational wavenumbers, cm⁻¹: 30, 100, 124, 180, 227, 274, 297, 370, 394, 490, 524, 546, 574, 655, 660, 673, 842, 855, 897, 958, 1056, 1088, 1148, 1181, 1208, 1284, 1308, 1336, 1366, 1416, 1428, 1482, 1506, 1512, 2176, 3053, 3059, 3078, 3132, 3135, 3152, 3462
Zero-point energy: 312 kJ/mol
Entropy at 298.15 K (vibrations below 60 cm^-1 counted as 60): 396.0 J/(mol K)
Rotational constants (GHz): 3.098, 0.928, 0.836

## CC(C)[C@H](Cc1ncc2c(n1)CCC[C@@H]2[Si](C)(C)C)OB(O)O, C16H29BN2O3Si

Vibrational wavenumbers, cm⁻¹: 10, 19, 25, 53, 63, 72, 77, 95, 111, 125, 131, 158, 163, 168, 180, 192, 197, 204, 222, 225, 232, 242, 245, 254, 268, 288, 320, 334, 356, 396, 408, 426, 446, 469, 477, 511, 514, 553, 574, 597, 607, 627, 659, 678, 684, 688, 701, 701, 754, 764, 772, 777, 810, 825, 834, 857, 863, 867, 876, 884, 886, 931, 937, 949, 963, 972, 978, 986, 1018, 1027, 1041, 1054, 1099, 1122, 1134, 1145, 1174, 1180, 1189, 1197, 1211, 1222, 1231, 1240, 1267, 1279, 1289, 1290, 1296, 1299, 1320, 1334, 1341, 1361, 1373, 1375, 1390, 1398, 1404, 1414, 1426, 1431, 1434, 1454, 1458, 1459, 1461, 1468, 1471, 1472, 1478, 1482, 1489, 1496, 1502, 1504, 1508, 1515, 1521, 1600, 1621, 3006, 3011, 3020, 3025, 3026, 3026, 3026, 3032, 3036, 3039, 3053, 3066, 3083, 3087, 3096, 3099, 3103, 3104, 3107, 3109, 3111, 3111, 3112, 3120, 3133, 3139, 3155, 3504, 3896
Zero-point energy: 1164 kJ/mol
Entropy at 298.15 K (vibrations below 60 cm^-1 counted as 60): 715.5 J/(mol K)
Rotational constants (GHz): 0.416, 0.131, 0.113

## CC(=O)NCNS(=O)(=O)COC(C)=O, C6H12N2O5S

Vibrational wavenumbers, cm⁻¹: 34, 58, 65, 74, 99, 110, 116, 123, 128, 181, 209, 258, 289, 298, 315, 354, 406, 439, 470, 488, 543, 555, 583, 605, 635, 653, 706, 778, 844, 881, 902, 977, 995, 1022, 1066, 1074, 1077, 1090, 1101, 1152, 1192, 1237, 1264, 1284, 1329, 1345, 1406, 1409, 1410, 1419, 1462, 1469, 1475, 1483, 1485, 1490, 1491, 1549, 1735, 1806, 3056, 3061, 3086, 3094, 3135, 3146, 3168, 3168, 3177, 3182, 3578, 3657
Zero-point energy: 532 kJ/mol
Entropy at 298.15 K (vibrations below 60 cm^-1 counted as 60): 529.6 J/(mol K)
Rotational constants (GHz): 0.857, 0.550, 0.413

## C[Si](C)(C)[C@H]1C[C@@H](/C=N\O)CO1, C8H17NO2Si

Vibrational wavenumbers, cm⁻¹: 25, 37, 57, 99, 128, 143, 158, 162, 168, 191, 197, 209, 234, 290, 293, 330, 383, 425, 546, 580, 641, 677, 679, 703, 705, 728, 763, 768, 776, 860, 865, 870, 883, 898, 914, 958, 964, 982, 1018, 1035, 1092, 1151, 1191, 1218, 1253, 1287, 1288, 1293, 1296, 1314, 1319, 1325, 1343, 1376, 1397, 1457, 1461, 1461, 1468, 1471, 1478, 1507, 1518, 1706, 2965, 2998, 3026, 3028, 3028, 3066, 3097, 3107, 3108, 3108, 3109, 3110, 3115, 3117, 3118, 3169, 3844
Zero-point energy: 641 kJ/mol
Entropy at 298.15 K (vibrations below 60 cm^-1 counted as 60): 515.3 J/(mol K)
Rotational constants (GHz): 1.308, 0.496, 0.443